Deprotonation enthalpies (computed, gas phase, 298.15 K, ±3 kJ/mol)

NC(C(=O)OCc1ccccc1)C(F)(F)F

ion formed                       atom  deprotonation enthalpy (kJ/mol)
N[C-](C(=O)OCc1ccccc1)C(F)(F)F   C     1471
[NH-]C(C(=O)OCc1ccccc1)C(F)(F)F  N     1546

NC(C(=O)OCc1ccccc1)C1CC1

ion formed                    atom  deprotonation enthalpy (kJ/mol)
N[C-](C(=O)OCc1ccccc1)C1CC1   C     1531
[NH-]C(C(=O)OCc1ccccc1)C1CC1  N     1593

NC(C(=O)OCc1ccccc1)[N+](=O)[O-]

ion formed                          atom  deprotonation enthalpy (kJ/mol)
N[C-](C(=O)OCc1ccccc1)[N+](=O)[O-]  C     1411

NC(C(=O)OCc1ccccc1)c1ccccc1

ion formed                       atom  deprotonation enthalpy (kJ/mol)
N[C-](C(=O)OCc1ccccc1)c1ccccc1   C     1479
[NH-]C(C(=O)OCc1ccccc1)c1ccccc1  N     1598